Conformers (calculated, isolated molecules, atoms numbered as in the SMILES, hydrogens last, ±0.004 eV):

**FCNc1cccc(-c2ccccc2)c1**

conformer: shape | ΔE (eV)
1: F1-C2-N3-C4 69°; C2-N3-C4-C5 -179°; C7-C8-C9-C10 140° | 0.000
2: F1-C2-N3-C4 69°; C2-N3-C4-C5 3°; C7-C8-C9-C10 37° | 0.007
3: F1-C2-N3-C4 69°; C2-N3-C4-C5 3°; C7-C8-C9-C10 141° | 0.008

**FCNc1cccc(C2CC2)c1**

1: F1-C2-N3-C4 -70°; C2-N3-C4-C5 179°; C7-C8-C9-C10 35° | 0.000
2: F1-C2-N3-C4 -70°; C2-N3-C4-C5 -3°; C7-C8-C9-C10 -145° | 0.004
3: F1-C2-N3-C4 69°; C2-N3-C4-C5 -178°; C7-C8-C9-C10 130° | 0.038
4: F1-C2-N3-C4 69°; C2-N3-C4-C5 3°; C7-C8-C9-C10 60° | 0.043
5: F1-C2-N3-C4 69°; C2-N3-C4-C5 3°; C7-C8-C9-C10 -127° | 0.043

**FCNc1cccc(Cc2ccccc2)c1**

1: F1-C2-N3-C4 70°; C2-N3-C4-C5 -178°; C7-C8-C9-C10 -118°; C8-C9-C10-C11 60° | 0.000
2: F1-C2-N3-C4 70°; C2-N3-C4-C5 -178°; C7-C8-C9-C10 -147°; C8-C9-C10-C11 -111° | 0.001
3: F1-C2-N3-C4 69°; C2-N3-C4-C5 5°; C7-C8-C9-C10 -120°; C8-C9-C10-C11 60° | 0.009
4: F1-C2-N3-C4 69°; C2-N3-C4-C5 -178°; C7-C8-C9-C10 67°; C8-C9-C10-C11 62° | 0.012
5: F1-C2-N3-C4 70°; C2-N3-C4-C5 3°; C7-C8-C9-C10 118°; C8-C9-C10-C11 117° | 0.013

**FCNc1cccc(Cl)c1**

1: F1-C2-N3-C4 69°; C2-N3-C4-C5 0° | 0.000
2: F1-C2-N3-C4 69°; C2-N3-C4-C5 -179° | 0.001
3: F1-C2-N3-C4 -173°; C2-N3-C4-C5 -169° | 0.228